## Electron affinities of radicals (computed, isolated molecules, 298.15 K, from a machine-learned potential, ±0.6 kcal/mol)

radical	anion	electron affinity (kcal/mol)
[CH2]C(=O)SCc1ccc(C(F)(F)F)cc1	[CH2-]C(=O)SCc1ccc(C(F)(F)F)cc1	58.5